**Tautomeric equilibria, computed (gas phase, 298.15 K, from a machine-learned potential, ±0.5 kcal/mol)**

| tautomer A | tautomer B | ΔH (A to B) (kcal/mol) | ΔG (A to B) (kcal/mol) |
| --- | --- | --- | --- |
| CC(C)C(=O)C(O)OCCN | CC(C)C(O)C(=O)OCCN | -14.4 | -13.8 |
| CC(C)C(O)=C(O)OCCN | CC(C)C(O)C(=O)OCCN | -25.5 | -26.3 |
| CC(C)=C(O)C(O)OCCN | CC(C)C(O)C(=O)OCCN | -24.8 | -24.1 |
| CC(=O)C1N=CC(S(C)(=O)=O)=N1 | CC(=O)c1nc(S(C)(=O)=O)c[nH]1 | -27.2 | -27.1 |
| CC(=O)c1ncc(S(C)(=O)=O)[nH]1 | CC(=O)c1nc(S(C)(=O)=O)c[nH]1 | -1.7 | -1.7 |
| C=C(O)c1nc(S(C)(=O)=O)c[nH]1 | CC(=O)c1nc(S(C)(=O)=O)c[nH]1 | -11.9 | -12.7 |
| C=C(O)C1N=CC(S(C)(=O)=O)=N1 | CC(=O)c1nc(S(C)(=O)=O)c[nH]1 | -37.5 | -38.1 |
| [O-][N+](O)=COCC1CC1 | O=[N+]([O-])COCC1CC1 | -13.0 | -12.8 |
| C=C(O)OCN=C(O)C=[N+]([O-])O | CC(=O)OCNC(=O)C[N+](=O)[O-] | -48.2 | -49.3 |
| C=C(O)OCNC(O)=C=[N+]([O-])O | CC(=O)OCNC(=O)C[N+](=O)[O-] | -82.6 | -83.8 |
| C=C(O)OCN=C(O)C[N+](=O)[O-] | CC(=O)OCNC(=O)C[N+](=O)[O-] | -41.3 | -41.8 |
| CC(=O)OCNC(=O)C=[N+]([O-])O | CC(=O)OCNC(=O)C[N+](=O)[O-] | -9.1 | -9.1 |